Computed positions (bohr), relaxed molecules. Atoms in the order of the SMILES, hydrogens last

23
C11H9ClO2
C 6.053 -0.604 4.918
C 3.865 -0.890 3.675
C 1.758 0.809 4.054
C -0.461 0.570 2.841
O -0.915 -1.457 1.307
C -1.352 -0.968 -1.223
C -0.453 1.188 -2.413
C -0.909 1.506 -4.985
C -2.222 -0.314 -6.343
C -3.090 -2.474 -5.117
C -2.665 -2.810 -2.552
C -2.673 2.249 3.189
O -4.696 1.905 2.284
Cl -2.113 4.955 5.120
H 7.621 -1.873 4.607
H 6.314 0.909 6.267
H 3.619 -2.411 2.333
H 1.969 2.340 5.384
H 0.593 2.595 -1.364
H -0.220 3.185 -5.922
H -2.567 -0.056 -8.338
H -4.117 -3.898 -6.160
H -3.341 -4.460 -1.559

Bonds of each atom but hydrogen, with their lengths:
C1: C2 2.533, H15 2.041, H16 2.044
C2: C1 2.533, C3 2.733, H17 2.043
C3: C2 2.733, C4 2.540, H18 2.039
C4: C3 2.540, O5 2.582, C12 2.799
O5: C4 2.582, C6 2.614
C6: O5 2.614, C7 2.622, C11 2.624
C7: C6 2.622, C8 2.631, H19 2.043
C8: C7 2.631, C9 2.623, H20 2.042
C9: C8 2.623, C10 2.631, H21 2.041
C10: C9 2.631, C11 2.622, H22 2.042
C11: C6 2.624, C10 2.622, H23 2.041
C12: C4 2.799, O13 2.243, Cl14 3.371
O13: C12 2.243
Cl14: C12 3.371

Double bonds: C1=C2, C3=C4, C12=O13
Aromatic bonds: C6:C7, C6:C11, C7:C8, C8:C9, C9:C10, C10:C11

SMILES: C=C/C=C(\Oc1ccccc1)C(=O)Cl

---

24
C7H14NOP
C -3.036 -3.110 -0.280
N -0.509 -2.117 0.049
C 1.024 -1.914 -1.981
C 0.521 -2.652 -4.385
C 2.472 -2.356 -6.270
O 2.280 -2.930 -8.489
C 0.062 -0.749 2.349
P -1.627 2.329 2.590
C -0.075 3.446 5.486
C 0.190 4.096 0.223
H -3.911 -3.331 1.564
H -2.941 -4.945 -1.206
H -4.210 -1.851 -1.421
H 2.857 -1.088 -1.577
H -1.267 -3.448 -4.965
H 4.256 -1.519 -5.557
H -0.468 -1.900 3.978
H 2.101 -0.438 2.437
H -0.614 5.401 5.834
H -0.710 2.325 7.091
H 1.979 3.335 5.355
H -0.246 3.386 -1.659
H -0.355 6.079 0.291
H 2.224 3.950 0.545

Bonds of each atom but hydrogen, with their lengths:
C1: N2 2.735, H11 2.053, H12 2.058, H13 2.065
N2: C1 2.735, C3 2.552, C7 2.736
C3: N2 2.552, C4 2.565, H14 2.051
C4: C3 2.565, C5 2.729, H15 2.041
C5: C4 2.729, O6 2.300, H16 2.096
O6: C5 2.300
C7: N2 2.736, P8 3.519, H17 2.064, H18 2.064
P8: C7 3.519, C9 3.470, C10 3.468
C9: P8 3.470, H19 2.058, H20 2.058, H21 2.061
C10: P8 3.468, H22 2.058, H23 2.058, H24 2.064

Double bonds: C3=C4, C5=O6

SMILES: CN(/C=C/C=O)CP(C)C

---

25
C6H12NO4PS
C -1.394 -1.616 3.760
P 0.001 -4.552 2.545
C -2.210 -6.863 3.899
C -1.289 -4.566 -0.660
N -0.779 -3.074 -2.488
O 1.026 -1.252 -1.620
C 1.305 0.702 -3.239
O 0.145 1.042 -5.149
C 3.298 2.473 -2.229
S 1.890 5.155 -0.734
C 0.375 6.769 -3.220
O 3.920 6.687 0.189
O -0.001 4.222 0.967
H -3.420 -1.522 3.401
H -1.070 -1.576 5.793
H -0.484 0.023 2.921
H -4.179 -6.347 3.589
H -1.866 -6.980 5.925
H -1.853 -8.723 3.094
H -2.584 -6.057 -1.225
H 4.485 3.149 -3.763
H 4.441 1.609 -0.755
H -0.599 8.343 -2.328
H 1.797 7.452 -4.532
H -0.951 5.504 -4.141

Bonds of each atom but hydrogen, with their lengths:
C1: P2 3.470, H14 2.060, H15 2.059, H16 2.054
P2: C1 3.470, C3 3.473, C4 3.455
C3: P2 3.473, H17 2.059, H18 2.058, H19 2.058
C4: P2 3.455, N5 2.414, H20 2.054
N5: C4 2.414, O6 2.708
O6: N5 2.708, C7 2.553
C7: O6 2.553, O8 2.260, C9 2.851
O8: C7 2.260
C9: C7 2.851, S10 3.378, H21 2.054, H22 2.056
S10: C9 3.378, C11 3.329, O12 2.706, O13 2.709
C11: S10 3.329, H23 2.055, H24 2.052, H25 2.051
O12: S10 2.706
O13: S10 2.709

Double bonds: C4=N5, C7=O8, S10=O12, S10=O13

SMILES: CP(C)/C=N\OC(=O)CS(C)(=O)=O

---

31
C13H16FN
C -2.535 -2.026 -5.022
N -0.391 -3.455 -4.074
C -0.089 -5.807 -5.457
C -0.662 -3.930 -1.428
C 1.681 -4.279 0.098
C 0.142 -1.869 0.358
C -1.347 -1.435 2.664
C -1.505 0.713 4.002
C -0.107 3.072 3.537
C 2.435 3.090 2.820
C 3.717 5.346 2.413
C 2.428 7.593 2.739
F 3.654 9.784 2.347
C -0.075 7.666 3.485
C -1.323 5.393 3.894
H -4.326 -3.064 -4.813
H -2.258 -1.609 -7.016
H -2.689 -0.254 -3.989
H 0.198 -5.400 -7.453
H -1.750 -7.048 -5.277
H 1.555 -6.817 -4.747
H -2.318 -5.025 -0.857
H 1.638 -5.594 1.658
H 3.455 -4.129 -0.899
H 0.939 -0.230 -0.561
H -2.483 -3.022 3.293
H -2.818 0.757 5.571
H 3.437 1.323 2.623
H 5.686 5.375 1.871
H -1.006 9.463 3.737
H -3.279 5.415 4.483

Bonds of each atom but hydrogen, with their lengths:
C1: N2 2.745, H16 2.081, H17 2.056, H18 2.057
N2: C1 2.745, C3 2.745, C4 2.702
C3: N2 2.745, H19 2.057, H20 2.081, H21 2.056
C4: N2 2.702, C5 2.818, C6 2.843, H22 2.066
C5: C4 2.818, C6 2.871, H23 2.041, H24 2.040
C6: C4 2.843, C5 2.871, C7 2.779, H25 2.041
C7: C6 2.779, C8 2.536, H26 2.051
C8: C7 2.536, C9 2.781, H27 2.046
C9: C8 2.781, C10 2.641, C15 2.644
C10: C9 2.641, C11 2.627, H28 2.041
C11: C10 2.627, C12 2.611, H29 2.042
C12: C11 2.611, F13 2.541, C14 2.613
F13: C12 2.541
C14: C12 2.613, C15 2.625, H30 2.039
C15: C9 2.644, C14 2.625, H31 2.043

Double bond: C7=C8
Aromatic bonds: C9:C10, C9:C15, C10:C11, C11:C12, C12:C14, C14:C15

SMILES: CN(C)[C@H]1C[C@@H]1/C=C\c1ccc(F)cc1

---

19
C5H11NO2
C 0.616 3.549 -3.519
O -1.336 3.563 -1.663
C -1.327 1.601 -0.043
C -3.449 1.775 1.822
N 0.335 -0.118 -0.195
C 0.235 -2.182 1.621
C 2.617 -3.738 1.306
O 2.879 -4.568 -1.217
H 0.339 5.259 -4.615
H 0.457 1.887 -4.716
H 2.465 3.548 -2.623
H -2.699 1.953 3.731
H -4.630 3.398 1.408
H -4.584 0.062 1.760
H 0.101 -1.496 3.567
H -1.407 -3.381 1.246
H 2.546 -5.417 2.495
H 4.252 -2.604 1.874
H 2.581 -3.090 -2.235

Bonds of each atom but hydrogen, with their lengths:
C1: O2 2.694, H9 2.050, H10 2.054, H11 2.055
O2: C1 2.694, C3 2.544
C3: O2 2.544, C4 2.830, N5 2.396
C4: C3 2.830, H12 2.059, H13 2.049, H14 2.056
N5: C3 2.396, C6 2.751
C6: N5 2.751, C7 2.863, H15 2.068, H16 2.067
C7: C6 2.863, O8 2.669, H17 2.059, H18 2.069
O8: C7 2.669, H19 1.819

Double bond: C3=N5

SMILES: CO/C(C)=N/CCO

---

18
C6H7NO4
C -0.817 2.785 5.913
C -0.991 2.450 3.182
C -1.169 2.191 0.926
C -1.287 1.810 -1.807
C 0.966 0.295 -2.696
O 2.447 1.026 -4.264
C 1.427 -2.340 -1.550
O 3.804 -3.167 -2.008
N -0.552 -4.055 -2.829
O -2.685 -3.943 -1.942
O 0.118 -5.301 -4.627
H 0.991 3.621 6.430
H -0.997 0.979 6.878
H -2.317 4.023 6.583
H -1.276 3.595 -2.824
H -3.002 0.772 -2.289
H 0.951 -2.425 0.443
H 4.387 -2.318 -3.520

Bonds of each atom but hydrogen, with their lengths:
C1: C2 2.757, H12 2.058, H13 2.056, H14 2.057
C2: C1 2.757, C3 2.278
C3: C2 2.278, C4 2.762
C4: C3 2.762, C5 2.857, H15 2.054, H16 2.062
C5: C4 2.857, O6 2.277, C7 2.910
O6: C5 2.277
C7: C5 2.910, O8 2.558, N9 2.914, H17 2.051
O8: C7 2.558, H18 1.829
N9: C7 2.914, O10 2.313, O11 2.288
O10: N9 2.313
O11: N9 2.288

Double bonds: C5=O6, N9=O10
Triple bond: C2#C3

SMILES: CC#CCC(=O)[C@H](O)[N+](=O)[O-]

---

18
C6H8BrNO2
C -5.603 -0.224 2.357
O -4.052 0.378 0.216
C -1.584 0.555 0.718
O -0.692 0.267 2.796
C -0.098 1.149 -1.636
C 2.711 1.517 -1.128
C 4.008 -0.897 -0.233
Br 7.595 -0.271 0.300
C 3.729 -2.950 -2.051
N 3.393 -4.533 -3.520
H -7.525 -0.236 1.652
H -5.370 1.195 3.823
H -5.089 -2.064 3.106
H -0.427 -0.361 -3.001
H -0.894 2.856 -2.468
H 2.990 2.943 0.327
H 3.637 2.164 -2.847
H 3.272 -1.488 1.587

Bonds of each atom but hydrogen, with their lengths:
C1: O2 2.711, H11 2.047, H12 2.054, H13 2.052
O2: C1 2.711, C3 2.525
C3: O2 2.525, O4 2.280, C5 2.846
O4: C3 2.280
C5: C3 2.846, C6 2.878, H14 2.062, H15 2.059
C6: C5 2.878, C7 2.883, H16 2.056, H17 2.057
C7: C6 2.883, Br8 3.680, C9 2.756, H18 2.050
Br8: C7 3.680
C9: C7 2.756, N10 2.186
N10: C9 2.186

Double bond: C3=O4
Triple bond: C9#N10

SMILES: COC(=O)CC[C@H](Br)C#N

---

21
C6H9NO5
C 6.278 2.671 2.035
O 4.584 0.589 2.413
C 2.145 1.147 2.052
O 1.383 3.194 1.420
C 0.492 -1.106 2.605
C -2.048 -0.851 1.339
N -3.771 -2.770 2.521
O -4.745 -4.177 1.030
O -1.732 -1.209 -1.265
C -3.672 -0.364 -2.734
C -3.170 -0.942 -5.454
O -5.486 0.700 -1.889
H 5.844 4.185 3.350
H 8.151 1.920 2.382
H 6.117 3.378 0.115
H 1.433 -2.835 2.006
H 0.225 -1.213 4.647
H -2.927 0.969 1.743
H -1.372 -0.120 -6.016
H -4.691 -0.189 -6.601
H -3.039 -2.979 -5.698

Bonds of each atom but hydrogen, with their lengths:
C1: O2 2.711, H13 2.052, H14 2.048, H15 2.052
O2: C1 2.711, C3 2.528
C3: O2 2.528, O4 2.274, C5 2.849
O4: C3 2.274
C5: C3 2.849, C6 2.849, H16 2.058, H17 2.062
C6: C5 2.849, N7 2.837, O9 2.647, H18 2.061
N7: C6 2.837, O8 2.270
O8: N7 2.270
O9: C6 2.647, C10 2.576
C10: O9 2.576, C11 2.826, O12 2.266
C11: C10 2.826, H19 2.055, H20 2.048, H21 2.056
O12: C10 2.266

Double bonds: C3=O4, N7=O8, C10=O12

SMILES: COC(=O)C[C@H](N=O)OC(C)=O